Enthalpies of homolysis of CSN1CCOC(Cl)C1 (calculated, gas phase, 298.15 K, some bonds left out, ±0.5 kcal/mol):

{"bond": "C-S", "radicals_formed": "[CH3] + [S]N1CCOC(Cl)C1", "enthalpy_of_homolysis_kcal_per_mol": 58.2}
{"bond": "N-S", "radicals_formed": "C[S] + ClC1C[N]CCO1", "enthalpy_of_homolysis_kcal_per_mol": 61.5}
{"bond": "C-Cl", "radicals_formed": "CSN1C[CH]OCC1 + [Cl]", "enthalpy_of_homolysis_kcal_per_mol": 83.9}
{"bond": "C-H", "radicals_formed": "[CH2]SN1CCOC(Cl)C1 + [H]", "enthalpy_of_homolysis_kcal_per_mol": 95.1}
{"bond": "C-H", "radicals_formed": "CSN1[CH]COC(Cl)C1 + [H]", "enthalpy_of_homolysis_kcal_per_mol": 94.8}
{"bond": "C-H", "radicals_formed": "CSN1C[CH]OC(Cl)C1 + [H]", "enthalpy_of_homolysis_kcal_per_mol": 98.9}
{"bond": "C-H", "radicals_formed": "CSN1CCO[C](Cl)C1 + [H]", "enthalpy_of_homolysis_kcal_per_mol": 96.2}